Conformers of COC(=O)[C@@H]1SC[C@@H](CCCc2cnncn2)C[C@@H]2CCC[C@@H]21 (computed, gas phase, atoms numbered as in the SMILES, hydrogens last, machine-learned potential, ±0.4 kJ/mol)

conformer: shape | energy above the lowest (kJ/mol)
1: C1-O2-C3-O4 -3°; O2-C3-C5-S6 -84°; C7-C8-C9-C10 -57°; C8-C9-C10-C11 -174°; C9-C10-C11-C12 -178° | 0.0
2: C1-O2-C3-O4 -3°; O2-C3-C5-S6 -81°; C7-C8-C9-C10 -60°; C8-C9-C10-C11 -69°; C9-C10-C11-C12 78° | 2.6
3: C1-O2-C3-O4 1°; O2-C3-C5-S6 -158°; C7-C8-C9-C10 -167°; C8-C9-C10-C11 177°; C9-C10-C11-C12 -64° | 8.5
4: C1-O2-C3-O4 0°; O2-C3-C5-S6 29°; C7-C8-C9-C10 -57°; C8-C9-C10-C11 -172°; C9-C10-C11-C12 -177° | 8.9
5: C1-O2-C3-O4 -3°; O2-C3-C5-S6 -87°; C7-C8-C9-C10 -176°; C8-C9-C10-C11 177°; C9-C10-C11-C12 -62° | 9.3